A distorted molecule, calculated positions (Å), relaxed positions (Å), forces (eV/Å, ±0.009) and work on the way back, half of force times distance (eV). Atoms in the order of the SMILES, hydrogens last

O=C(O)C/C(O)=C/Cl

13
positions, relaxed positions, forces, work
O -0.310 1.112 -1.744 -0.260 1.164 -1.696 0.974 6.118 -0.460 0.172
C -0.329 0.017 -1.478 -0.405 -0.015 -1.532 -3.173 -7.220 -2.380 0.300
O -0.879 -0.929 -2.544 -0.901 -0.839 -2.476 1.212 2.434 1.216 0.138
C -0.075 -0.799 -0.292 -0.030 -0.788 -0.288 3.880 1.381 -1.004 0.093
C 0.134 -0.062 0.885 0.061 0.091 0.909 -2.176 4.874 4.659 0.508
O -1.233 0.546 1.370 -1.147 0.546 1.308 3.790 -0.066 0.249 0.155
C 1.297 0.271 1.499 1.214 0.383 1.512 -6.122 2.007 2.236 0.381
Cl 1.205 1.294 3.018 1.242 1.420 2.893 0.393 -1.154 -1.787 0.046
H -0.995 -0.244 -3.248 -1.086 -0.287 -3.247 -0.052 -1.111 0.515 0.027
H -0.746 -1.497 -0.084 -0.769 -1.572 -0.127 -3.065 -3.121 0.030 0.152
H 0.899 -1.246 -0.459 0.927 -1.273 -0.479 0.066 -0.693 -0.429 0.015
H -1.036 1.278 2.066 -1.015 1.153 2.047 -0.084 -2.014 -1.770 0.142
H 2.171 -0.069 1.219 2.168 0.018 1.177 4.356 -1.435 -1.076 -0.046

Sum of the work: 2.082 eV. Energy above the relaxed shape: 2.256 eV